Computed forces (eV/Å, ±0.009) and positions (Å), distorted molecules. Atoms in the order of the SMILES, hydrogens last

CC(=O)O/C=C/c1ccc(C(F)(F)F)cc1:

Energy above the relaxed shape: 9.28 eV

C1: force (-4.63, 1.74, 1.83); at (-5.30, 0.54, -1.05)
C2: force (-9.35, 6.04, 2.40); at (-4.03, 0.80, -0.39)
O3: force (0.26, 3.19, 2.78); at (-3.89, 1.65, 0.41)
O4: force (11.85, -8.13, -3.71); at (-3.21, 0.06, -0.75)
C5: force (4.88, -5.02, -3.34); at (-1.91, 0.31, -0.21)
C6: force (-7.06, 0.96, -0.72); at (-0.72, -0.48, -0.68)
C7: force (-9.82, 10.60, 2.13); at (0.63, -0.49, -0.17)
C8: force (12.26, -10.53, -2.34); at (1.36, -1.39, -0.44)
C9: force (-3.73, -6.56, -3.33); at (2.79, -1.38, -0.02)
C10: force (10.72, 4.36, 4.45); at (3.00, -0.38, 0.70)
C11: force (-16.09, -11.24, 5.38); at (4.84, -0.16, 1.22)
F12: force (11.41, 7.38, -13.51); at (5.48, 0.15, 0.38)
F13: force (1.30, 4.25, 6.24); at (4.75, 0.48, 2.24)
F14: force (0.89, -1.51, 1.74); at (5.13, -1.46, 1.43)
C15: force (-7.08, 2.23, -0.43); at (2.40, 0.76, 0.96)
C16: force (4.57, 0.56, 1.46); at (1.01, 0.68, 0.51)
H17: force (2.46, -1.23, -0.48); at (-6.23, 1.21, -0.68)
H18: force (0.46, 0.50, -2.70); at (-5.26, 0.68, -2.06)
H19: force (-0.09, -1.39, 0.38); at (-5.65, -0.44, -0.93)
H20: force (-0.28, 1.55, 1.65); at (-1.82, 0.98, 0.56)
H21: force (0.65, 1.15, 1.51); at (-1.00, -1.21, -1.53)
H22: force (-1.65, -1.07, -1.01); at (1.27, -2.27, -1.00)
H23: force (-1.17, 1.95, -0.17); at (3.46, -2.32, -0.10)
H24: force (0.50, -0.58, -0.28); at (2.68, 1.64, 1.54)
H25: force (-1.25, 0.79, 0.07); at (0.44, 1.55, 0.58)

Bond to hydrogen, length, relaxed length, force on H away from its neighbour:
C1–H17 1.20 1.08 -2.73
C1–H18 1.02 1.10 2.76
C1–H19 1.05 1.08 1.37
C5–H20 1.02 1.07 2.23
C6–H21 1.15 1.09 -2.00
C8–H22 1.05 1.08 1.58
C9–H23 1.16 1.08 -2.25
C15–H24 1.09 1.08 -0.49
C16–H25 1.04 1.09 1.35

NC/C=C/C(=O)CCCl:

Energy above the relaxed shape: 6.72 eV

N1: force (-16.25, 1.79, 1.17); at (-1.71, -1.88, -2.22)
C2: force (13.53, -0.57, 6.14); at (-0.53, -1.90, -1.94)
C3: force (3.84, -3.13, 6.02); at (-0.15, -0.73, -1.02)
C4: force (-6.20, -3.50, -11.59); at (0.61, -0.81, 0.36)
C5: force (4.87, 2.63, 4.06); at (0.59, 0.16, 1.25)
O6: force (-1.63, 2.36, 0.90); at (1.31, -0.26, 2.21)
C7: force (-5.00, -8.15, -1.34); at (0.32, 1.72, 0.88)
C8: force (3.66, 4.26, 5.77); at (0.65, 2.47, 1.96)
Cl9: force (0.01, -0.58, 0.43); at (0.27, 4.24, 1.58)
H10: force (-1.08, -2.83, -4.41); at (-1.98, -2.47, -2.88)
H11: force (2.96, 1.44, -1.07); at (-2.52, -2.18, -1.51)
H12: force (0.34, 1.64, -0.77); at (-0.19, -2.91, -1.42)
H13: force (0.79, -0.43, -0.86); at (0.06, -1.70, -2.80)
H14: force (-1.52, 3.30, -1.65); at (-0.46, 0.22, -1.13)
H15: force (1.20, -1.45, 1.44); at (0.60, -1.84, 0.52)
H16: force (2.39, 0.83, -3.36); at (0.91, 1.82, 0.08)
H17: force (1.00, 2.06, 1.09); at (-0.72, 1.44, 0.46)
H18: force (-3.55, -0.21, -0.18); at (1.90, 2.49, 2.10)
H19: force (0.62, 0.54, -1.79); at (0.19, 2.19, 2.98)

Bond to hydrogen, length, relaxed length, force on H away from its neighbour:
N1–H10 0.93 1.01 5.26
N1–H11 1.12 1.02 -3.21
C2–H12 1.19 1.10 -1.64
C2–H13 1.06 1.10 1.05
C3–H14 1.01 1.09 3.77
C4–H15 1.04 1.09 1.64
C7–H16 1.00 1.10 4.19
C7–H17 1.16 1.09 -1.79
C8–H18 1.26 1.08 -3.55
C8–H19 1.15 1.09 -1.96

COC(=O)C[C@@H](N=O)[N+](=O)[O-]:

Energy above the relaxed shape: 0.46 eV

C1: force (-0.06, 2.54, -0.47); at (1.08, -2.90, 0.18)
O2: force (0.06, -0.70, -0.27); at (0.45, -1.71, 0.77)
C3: force (0.16, 0.14, 1.66); at (0.04, -0.80, -0.11)
O4: force (0.21, -0.33, -1.63); at (0.21, -0.84, -1.29)
C5: force (1.53, 0.91, 0.70); at (-0.65, 0.32, 0.59)
C6: force (-0.95, -0.53, -1.73); at (-0.72, 1.54, -0.28)
N7: force (1.15, 0.98, 0.20); at (-1.44, 2.63, 0.40)
O8: force (-1.38, -0.43, 0.11); at (-2.60, 2.42, 0.54)
N9: force (0.57, -4.81, 5.39); at (0.61, 2.15, -0.63)
O10: force (0.04, 4.42, -5.09); at (0.63, 2.88, -1.50)
O11: force (-0.36, 0.17, -0.19); at (1.57, 1.80, 0.07)
H12: force (-0.33, -0.65, -0.19); at (0.42, -3.28, -0.56)
H13: force (0.07, -0.32, 0.09); at (1.98, -2.54, -0.32)
H14: force (0.17, -1.00, 0.68); at (1.29, -3.50, 1.02)
H15: force (-0.16, -0.39, -0.40); at (-0.13, 0.60, 1.52)
H16: force (-1.23, -0.30, 0.20); at (-1.63, 0.03, 0.86)
H17: force (0.50, 0.29, 0.95); at (-1.22, 1.32, -1.27)

Bond to hydrogen, length, relaxed length, force on H away from its neighbour:
C1–H12 1.06 1.08 0.57
C1–H13 1.09 1.09 -0.09
C1–H14 1.05 1.08 1.15
C5–H15 1.10 1.09 -0.51
C5–H16 1.06 1.09 1.27
C6–H17 1.13 1.08 -1.11

O=C(/C=C\c1cccs1)CC1CC1:

Energy above the relaxed shape: 2.52 eV

O1: force (0.97, -0.09, 2.47); at (-0.47, 0.75, -0.20)
C2: force (0.24, -0.42, -4.23); at (0.47, 0.30, 0.47)
C3: force (-0.36, 3.84, 10.23); at (1.47, -0.64, -0.35)
C4: force (-1.20, -1.39, -6.23); at (1.37, -1.26, -1.42)
C5: force (-0.55, -0.37, -0.15); at (0.49, -1.09, -2.55)
C6: force (-1.73, 2.71, 2.37); at (-0.66, -0.42, -2.80)
C7: force (-4.45, 4.74, 2.29); at (-1.26, -0.68, -4.07)
C8: force (1.70, -3.98, -6.82); at (-0.56, -1.53, -4.71)
S9: force (1.69, -1.56, -0.41); at (0.80, -2.04, -3.91)
C10: force (-0.08, -0.80, 0.32); at (0.87, 0.66, 1.88)
C11: force (1.00, 0.84, -6.73); at (-0.17, 1.48, 2.61)
C12: force (1.18, 0.08, 7.51); at (-0.25, 1.50, 3.97)
C13: force (-5.20, -2.40, -0.55); at (-1.27, 0.78, 3.25)
H14: force (0.01, 0.19, -0.81); at (2.23, -0.97, 0.39)
H15: force (1.30, -1.44, -0.42); at (2.19, -1.86, -1.64)
H16: force (0.45, -1.48, -1.77); at (-1.04, 0.33, -2.00)
H17: force (2.05, -1.24, 0.89); at (-2.21, -0.13, -4.46)
H18: force (0.23, 0.70, 2.89); at (-0.70, -1.87, -5.85)
H19: force (-0.35, -0.27, 0.13); at (1.84, 1.18, 1.80)
H20: force (0.10, 0.80, -0.42); at (1.03, -0.30, 2.43)
H21: force (0.15, 0.16, 0.33); at (-0.48, 2.33, 2.01)
H22: force (-0.20, 0.64, -0.54); at (0.42, 0.84, 4.56)
H23: force (0.24, -0.01, -0.51); at (-0.57, 2.35, 4.58)
H24: force (0.24, 1.50, 0.21); at (-1.29, -0.35, 3.21)
H25: force (2.59, -0.76, -0.07); at (-2.37, 1.21, 3.21)

Bond to hydrogen, length, relaxed length, force on H away from its neighbour:
C3–H14 1.11 1.08 -0.59
C4–H15 1.04 1.09 1.95
C6–H16 1.16 1.08 -2.32
C7–H17 1.16 1.08 -2.56
C8–H18 1.20 1.07 -2.98
C10–H19 1.10 1.10 -0.44
C10–H20 1.12 1.10 -0.88
C11–H21 1.09 1.08 -0.10
C12–H22 1.11 1.08 -0.79
C12–H23 1.09 1.07 -0.36
C13–H24 1.13 1.08 -1.51
C13–H25 1.18 1.08 -2.69

C=C[C@@H](N)O/C=C\C1CCC1:

Energy above the relaxed shape: 6.01 eV

C1: force (2.73, -5.06, -5.73); at (0.67, -2.98, 3.30)
C2: force (0.20, 8.65, -2.93); at (1.04, -1.87, 2.80)
C3: force (7.05, 5.80, 7.22); at (1.37, -1.56, 1.28)
N4: force (-3.32, -5.87, -2.46); at (1.45, -2.65, 0.62)
O5: force (-3.16, 1.16, 0.41); at (0.85, -0.40, 0.79)
C6: force (5.35, -5.01, 2.77); at (1.34, 0.27, -0.30)
C7: force (-2.35, 4.52, -3.49); at (0.65, 0.90, -1.16)
C8: force (1.27, -6.60, 3.63); at (-0.79, 1.35, -1.08)
C9: force (0.36, -1.34, -10.02); at (-1.14, 2.75, -0.92)
C10: force (-2.39, 2.67, -0.66); at (-2.41, 2.26, -1.82)
C11: force (4.27, 4.88, -2.35); at (-1.71, 1.01, -2.24)
H12: force (-1.96, -0.72, 6.22); at (0.36, -2.88, 4.20)
H13: force (-1.61, 1.75, 1.66); at (1.02, -3.93, 2.69)
H14: force (-0.32, -2.91, -1.28); at (1.02, -0.80, 3.39)
H15: force (-2.87, -1.23, -0.43); at (2.72, -1.13, 1.46)
H16: force (0.52, -0.82, 0.22); at (0.46, -2.88, 0.42)
H17: force (1.68, 0.31, -2.95); at (1.78, -2.53, -0.27)
H18: force (-1.89, 1.25, -0.13); at (2.46, -0.07, -0.41)
H19: force (0.24, -0.88, 0.45); at (1.15, 1.50, -1.95)
H20: force (0.50, 1.67, -1.91); at (-1.19, 0.69, -0.13)
H21: force (-1.00, -0.50, 1.51); at (-0.47, 3.37, -1.62)
H22: force (-1.44, 3.02, 6.64); at (-1.42, 3.11, -0.09)
H23: force (0.42, -0.02, 0.26); at (-3.30, 2.06, -1.22)
H24: force (0.85, -0.74, 0.91); at (-2.82, 2.95, -2.63)
H25: force (-0.31, 0.74, 2.07); at (-1.20, 1.10, -3.31)
H26: force (-2.80, -4.74, 0.36); at (-2.10, 0.14, -2.46)

Bond to hydrogen, length, relaxed length, force on H away from its neighbour:
C1–H12 0.96 1.08 6.41
C1–H13 1.18 1.07 -2.74
C2–H14 1.22 1.08 -3.16
C3–H15 1.43 1.10 -3.14
N4–H16 1.04 1.01 -0.36
N4–H17 0.96 1.01 3.36
C6–H18 1.18 1.09 -2.15
C7–H19 1.11 1.09 -0.69
C8–H20 1.22 1.09 -2.55
C9–H21 1.15 1.09 -1.77
C9–H22 0.95 1.09 7.39
C10–H23 1.09 1.09 -0.20
C10–H24 1.14 1.09 -1.40
C11–H25 1.19 1.09 -1.94
C11–H26 0.98 1.08 5.25

CS(=O)(=O)[C@@H]1CC[C@H]1CCO:

Energy above the relaxed shape: 0.16 eV

C1: force (0.00, -0.02, -0.01); at (2.25, 0.27, 1.19)
S2: force (0.04, -0.02, -0.02); at (1.19, -1.14, 1.05)
O3: force (-0.01, 0.00, 0.03); at (0.31, -1.10, 2.19)
O4: force (-0.02, 0.02, 0.00); at (2.01, -2.29, 0.84)
C5: force (0.00, 0.01, 0.00); at (0.23, -0.88, -0.41)
C6: force (0.02, -0.02, 0.00); at (0.98, -0.78, -1.76)
C7: force (0.00, 0.02, -0.01); at (-0.04, 0.29, -2.19)
C8: force (0.02, -0.01, -0.01); at (-0.43, 0.49, -0.70)
C9: force (0.03, -0.11, 0.04); at (-1.88, 0.71, -0.35)
C10: force (0.25, -2.20, 0.55); at (-2.19, 0.49, 1.12)
O11: force (-0.09, -0.11, -0.07); at (-1.31, 1.24, 1.96)
H12: force (0.00, 0.02, 0.01); at (1.65, 1.16, 1.36)
H13: force (0.00, 0.00, -0.01); at (2.87, 0.37, 0.30)
H14: force (0.00, 0.00, 0.01); at (2.88, 0.06, 2.05)
H15: force (-0.01, 0.00, 0.00); at (-0.49, -1.70, -0.39)
H16: force (0.00, 0.01, 0.01); at (1.05, -1.70, -2.34)
H17: force (-0.02, 0.00, -0.01); at (1.98, -0.37, -1.64)
H18: force (-0.01, 0.00, 0.00); at (0.33, 1.15, -2.73)
H19: force (0.01, 0.00, 0.01); at (-0.87, -0.15, -2.75)
H20: force (0.00, 0.00, 0.00); at (0.18, 1.29, -0.27)
H21: force (0.00, 0.01, 0.00); at (-2.51, 0.04, -0.94)
H22: force (-0.01, 0.00, 0.03); at (-2.16, 1.73, -0.63)
H23: force (0.00, -0.10, 0.03); at (-3.21, 0.80, 1.34)
H24: force (-0.22, 2.51, -0.58); at (-2.10, -0.68, 1.39)
H25: force (0.02, -0.01, 0.00); at (-0.72, 0.59, 2.37)

Bond to hydrogen, length, relaxed length, force on H away from its neighbour:
C1–H12 1.09 1.09 0.02
C1–H13 1.09 1.09 0.01
C1–H14 1.09 1.09 0.01
C5–H15 1.09 1.09 0.01
C6–H16 1.09 1.09 -0.01
C6–H17 1.09 1.09 -0.02
C7–H18 1.08 1.08 0.00
C7–H19 1.09 1.09 -0.01
C8–H20 1.09 1.09 0.00
C9–H21 1.09 1.09 -0.01
C9–H22 1.09 1.09 -0.01
C10–H23 1.09 1.09 -0.02
C10–H24 1.20 1.09 -2.59
O11–H25 0.97 0.97 0.02

C=C/C=C(\C(=O)CN)c1ccncc1:

Energy above the relaxed shape: 0.38 eV

C1: force (-0.01, -0.02, 0.00); at (0.59, 4.11, -0.08)
C2: force (0.02, -0.03, -0.01); at (0.92, 2.82, -0.17)
C3: force (-0.01, 0.05, 0.00); at (-0.03, 1.78, 0.19)
C4: force (0.03, -0.05, -0.01); at (0.17, 0.44, 0.15)
C5: force (0.01, 0.03, 0.01); at (1.47, -0.14, -0.33)
O6: force (-0.01, -0.01, -0.01); at (2.54, 0.31, 0.00)
C7: force (0.02, 0.03, -0.01); at (1.37, -1.27, -1.35)
N8: force (0.00, 0.00, 0.01); at (2.64, -1.83, -1.77)
C9: force (-0.14, 0.00, -0.01); at (-0.90, -0.49, 0.54)
C10: force (0.00, 0.01, -0.01); at (-2.24, -0.27, 0.20)
C11: force (0.02, -0.01, 0.01); at (-3.21, -1.17, 0.63)
N12: force (-0.02, -0.01, 0.01); at (-2.94, -2.25, 1.37)
C13: force (-0.07, 0.09, -0.08); at (-1.66, -2.46, 1.69)
C14: force (-6.04, 1.27, -1.86); at (-0.62, -1.62, 1.31)
H15: force (0.02, 0.02, -0.01); at (1.29, 4.89, -0.35)
H16: force (-0.01, 0.01, 0.01); at (-0.38, 4.42, 0.28)
H17: force (-0.02, 0.01, 0.01); at (1.90, 2.52, -0.51)
H18: force (0.01, -0.01, 0.01); at (-1.00, 2.13, 0.53)
H19: force (0.00, 0.00, 0.01); at (0.83, -0.87, -2.21)
H20: force (-0.01, -0.03, 0.00); at (0.74, -2.06, -0.95)
H21: force (0.00, 0.00, 0.00); at (3.26, -1.08, -2.04)
H22: force (0.00, 0.00, 0.00); at (3.09, -2.29, -0.99)
H23: force (-0.01, 0.00, 0.00); at (-2.52, 0.57, -0.42)
H24: force (0.00, 0.00, -0.01); at (-4.24, -1.02, 0.36)
H25: force (0.01, 0.00, 0.01); at (-1.46, -3.33, 2.30)
H26: force (6.23, -1.35, 1.94); at (0.27, -1.81, 1.59)

Bond to hydrogen, length, relaxed length, force on H away from its neighbour:
C1–H15 1.08 1.08 0.03
C1–H16 1.08 1.08 0.02
C2–H17 1.08 1.08 -0.02
C3–H18 1.09 1.09 -0.01
C7–H19 1.09 1.09 -0.01
C7–H20 1.09 1.09 0.03
N8–H21 1.01 1.01 0.00
N8–H22 1.01 1.01 0.00
C10–H23 1.08 1.08 0.00
C11–H24 1.08 1.08 0.00
C13–H25 1.08 1.08 0.01
C14–H26 0.95 1.08 6.66

C#CC/C([SiH3])=N\O:

Energy above the relaxed shape: 0.60 eV

C1: force (0.00, 0.04, -0.06); at (-0.01, -2.67, 0.89)
C2: force (0.00, -0.03, 0.05); at (-0.07, -1.80, 0.06)
C3: force (0.04, 0.00, 0.25); at (-0.14, -0.71, -0.91)
C4: force (0.12, 0.84, 0.75); at (0.00, 0.66, -0.26)
Si5: force (-0.44, -7.39, -0.95); at (0.24, 1.12, 1.60)
N6: force (0.00, -0.08, -0.08); at (-0.04, 1.73, -0.96)
O7: force (-0.02, 0.03, -0.15); at (-0.22, 1.45, -2.33)
H8: force (0.00, -0.02, 0.02); at (0.05, -3.45, 1.61)
H9: force (0.00, 0.03, 0.02); at (0.64, -0.82, -1.66)
H10: force (0.00, 0.03, 0.01); at (-1.09, -0.74, -1.45)
H11: force (0.28, 4.77, 0.65); at (0.32, 2.40, 1.79)
H12: force (0.67, 0.86, -0.32); at (-0.91, 0.39, 2.32)
H13: force (-0.65, 0.91, -0.16); at (1.47, 0.28, 2.03)
H14: force (0.00, 0.01, -0.04); at (-0.23, 2.33, -2.71)

Bond to hydrogen, length, relaxed length, force on H away from its neighbour:
C1–H8 1.06 1.06 0.03
C3–H9 1.09 1.09 -0.02
C3–H10 1.09 1.09 -0.01
Si5–H11 1.30 1.47 4.82
Si5–H12 1.54 1.47 -1.06
Si5–H13 1.55 1.48 -1.05
O7–H14 0.96 0.96 0.03